Calculated conformers (isolated molecules, atoms numbered as in the SMILES, hydrogens last, from a machine-learned potential, ±0.1 kcal/mol):

CC[C@@H]1[C@@H](CC(=O)[C@@H]2CCNC2)CC[C@@H]2C[C@H]3CCCO[C@H]3N[C@@H]21

conformer,shape,ΔE (kcal/mol)
1,C1-C2-C3-C4 38°; C3-C4-C5-C6 -167°; C4-C5-C6-O7 24°; C5-C6-C8-C9 -158°; C2 on C3 equatorial; C5 on C4 equatorial; C16 on C15 equatorial; N23 on C24 axial; C14 on C15 axial; C18 on C17 equatorial; O21 on C22 axial; C3 on C24 equatorial; C16 on C17 axial; N23 on C22 equatorial,0.00
2,C1-C2-C3-C4 -97°; C3-C4-C5-C6 -87°; C4-C5-C6-O7 126°; C5-C6-C8-C9 -133°; C2 on C3 equatorial; C5 on C4 equatorial; C16 on C15 equatorial; N23 on C24 axial; C14 on C15 axial; C18 on C17 equatorial; O21 on C22 axial; C3 on C24 equatorial; C16 on C17 axial; N23 on C22 equatorial,1.38
3,C1-C2-C3-C4 54°; C3-C4-C5-C6 61°; C4-C5-C6-O7 -15°; C5-C6-C8-C9 -88°; C2 on C3 equatorial; C5 on C4 equatorial; C16 on C15 equatorial; N23 on C24 axial; C14 on C15 axial; C18 on C17 equatorial; O21 on C22 axial; C3 on C24 equatorial; C16 on C17 axial; N23 on C22 equatorial,1.62
4,C1-C2-C3-C4 174°; C3-C4-C5-C6 -172°; C4-C5-C6-O7 22°; C5-C6-C8-C9 -170°; C2 on C3 equatorial; C5 on C4 equatorial; C16 on C15 equatorial; N23 on C24 axial; C14 on C15 axial; C18 on C17 equatorial; O21 on C22 axial; C3 on C24 equatorial; C16 on C17 axial; N23 on C22 equatorial,2.50
5,C1-C2-C3-C4 174°; C3-C4-C5-C6 -164°; C4-C5-C6-O7 -116°; C5-C6-C8-C9 30°; C2 on C3 equatorial; C5 on C4 equatorial; C16 on C15 equatorial; N23 on C24 axial; C14 on C15 axial; C18 on C17 equatorial; O21 on C22 axial; C3 on C24 equatorial; C16 on C17 axial; N23 on C22 equatorial,3.29

CC[C@@H]1[C@@H](CC(=O)[C@H]2CCNC2)CC[C@H]2C[C@@H]3CCCO[C@@H]3N[C@H]21

conformer,shape,ΔE (kcal/mol)
1,C1-C2-C3-C4 -69°; C3-C4-C5-C6 -167°; C4-C5-C6-O7 20°; C5-C6-C8-C9 -18°,0.00
2,C1-C2-C3-C4 70°; C3-C4-C5-C6 -163°; C4-C5-C6-O7 1°; C5-C6-C8-C9 162°,1.20
3,C1-C2-C3-C4 55°; C3-C4-C5-C6 59°; C4-C5-C6-O7 -3°; C5-C6-C8-C9 165°,1.32
4,C1-C2-C3-C4 -143°; C3-C4-C5-C6 -162°; C4-C5-C6-O7 0°; C5-C6-C8-C9 166°,2.09
5,C1-C2-C3-C4 59°; C3-C4-C5-C6 61°; C4-C5-C6-O7 14°; C5-C6-C8-C9 179°,3.11

CC[C@@H]1[C@@H](CC(=O)[C@H]2CCNC2)CC[C@H]2C[C@@H]3CCCO[C@H]3N[C@@H]21

conformer,shape,ΔE (kcal/mol)
1,C1-C2-C3-C4 -77°; C3-C4-C5-C6 -164°; C4-C5-C6-O7 17°; C5-C6-C8-C9 85°,0.00
2,C1-C2-C3-C4 -77°; C3-C4-C5-C6 -154°; C4-C5-C6-O7 -13°; C5-C6-C8-C9 -67°,2.13
3,C1-C2-C3-C4 -135°; C3-C4-C5-C6 -177°; C4-C5-C6-O7 -124°; C5-C6-C8-C9 57°,2.71
4,C1-C2-C3-C4 -81°; C3-C4-C5-C6 73°; C4-C5-C6-O7 53°; C5-C6-C8-C9 75°,3.06
5,C1-C2-C3-C4 -175°; C3-C4-C5-C6 58°; C4-C5-C6-O7 -1°; C5-C6-C8-C9 170°,4.69